Calculated tautomeric equilibria (isolated molecules, 298.15 K, from a machine-learned potential, ±1.7 kJ/mol)

{"tautomer_a": "CCCOC(=O)CS", "tautomer_b": "CCCOC(O)=CS", "delta_h_a_to_b_kj_per_mol": 100, "delta_g_a_to_b_kj_per_mol": 96}
{"tautomer_a": "CCCOC(=O)CS", "tautomer_b": "CCCOC(O)C=S", "delta_h_a_to_b_kj_per_mol": 116, "delta_g_a_to_b_kj_per_mol": 117}
{"tautomer_a": "CCCOC(=O)Cc1ccccc1", "tautomer_b": "CCCOC(O)=Cc1ccccc1", "delta_h_a_to_b_kj_per_mol": 93, "delta_g_a_to_b_kj_per_mol": 93}
{"tautomer_a": "CCOC(=O)CC", "tautomer_b": "CC=C(O)OCC", "delta_h_a_to_b_kj_per_mol": 116, "delta_g_a_to_b_kj_per_mol": 114}
{"tautomer_a": "CCOC(=O)CC#N", "tautomer_b": "CCOC(O)=CC#N", "delta_h_a_to_b_kj_per_mol": 67, "delta_g_a_to_b_kj_per_mol": 70}
{"tautomer_a": "CCOC(=O)CC(=O)OO", "tautomer_b": "CCOC(O)=CC(=O)OO", "delta_h_a_to_b_kj_per_mol": 36, "delta_g_a_to_b_kj_per_mol": 40}
{"tautomer_a": "CCOC(=O)CC(=O)OO", "tautomer_b": "CCOC(=O)C=C(O)OO", "delta_h_a_to_b_kj_per_mol": 52, "delta_g_a_to_b_kj_per_mol": 54}
{"tautomer_a": "CCOC(=O)CC(F)(F)F", "tautomer_b": "CCOC(O)=CC(F)(F)F", "delta_h_a_to_b_kj_per_mol": 97, "delta_g_a_to_b_kj_per_mol": 96}
{"tautomer_a": "CCOC(=O)CC(N)=O", "tautomer_b": "CCOC(=O)CC(=N)O", "delta_h_a_to_b_kj_per_mol": 54, "delta_g_a_to_b_kj_per_mol": 54}
{"tautomer_a": "CCOC(=O)CC(N)=O", "tautomer_b": "CCOC(O)=CC(=N)O", "delta_h_a_to_b_kj_per_mol": 100, "delta_g_a_to_b_kj_per_mol": 103}
{"tautomer_a": "CCOC(=O)CC(N)=O", "tautomer_b": "CCOC(=O)C=C(N)O", "delta_h_a_to_b_kj_per_mol": 30, "delta_g_a_to_b_kj_per_mol": 34}
{"tautomer_a": "CCOC(=O)CC1CC1", "tautomer_b": "CCOC(O)=CC1CC1", "delta_h_a_to_b_kj_per_mol": 102, "delta_g_a_to_b_kj_per_mol": 105}
{"tautomer_a": "CCOC(=O)CC1CCC1", "tautomer_b": "CCOC(O)=CC1CCC1", "delta_h_a_to_b_kj_per_mol": 104, "delta_g_a_to_b_kj_per_mol": 104}
{"tautomer_a": "CCOC(=O)CC=O", "tautomer_b": "CCOC(=O)C=CO", "delta_h_a_to_b_kj_per_mol": -15, "delta_g_a_to_b_kj_per_mol": -9}
{"tautomer_a": "CCOC(=O)CCO", "tautomer_b": "CCOC(O)=CCO", "delta_h_a_to_b_kj_per_mol": 110, "delta_g_a_to_b_kj_per_mol": 109}
{"tautomer_a": "CCOC(=O)CF", "tautomer_b": "CCOC(O)=CF", "delta_h_a_to_b_kj_per_mol": 111, "delta_g_a_to_b_kj_per_mol": 112}